Relaxed molecules, computed positions (Å). Atoms in the order of the SMILES, hydrogens last

atom x y z
O1 -1.820 -0.430 -1.099
C2 -1.894 0.732 -0.793
O3 -3.071 1.347 -0.566
C4 -0.732 1.675 -0.644
C5 0.584 0.921 -0.616
C6 0.738 0.056 0.604
N7 0.123 0.410 1.665
O8 0.348 -0.494 2.719
C9 1.579 -1.164 0.520
C10 1.251 -2.185 -0.479
O11 2.355 -1.300 -0.672
H12 -3.754 0.680 -0.705
H13 -0.883 2.266 0.256
H14 -0.764 2.362 -1.491
H15 0.675 0.291 -1.498
H16 1.420 1.623 -0.654
H17 -0.153 -0.096 3.434
H18 2.078 -1.467 1.429
H19 1.518 -3.213 -0.277
H20 0.404 -2.015 -1.132

Bonds of each atom but hydrogen, with their lengths:
O1: C2 1.204
C2: O1 1.204, O3 1.347, C4 1.504
O3: C2 1.347, H12 0.965
C4: C2 1.504, C5 1.517, H13 1.087, H14 1.091
C5: C4 1.517, C6 1.503, H15 1.088, H16 1.092
C6: C5 1.503, N7 1.276, C9 1.484
N7: C6 1.276, O8 1.407
O8: N7 1.407, H17 0.959
C9: C6 1.484, C10 1.466, O11 1.429, H18 1.080
C10: C9 1.466, O11 1.428, H19 1.081, H20 1.083
O11: C9 1.429, C10 1.428

Double bonds: O1=C2, C6=N7

SMILES: O=C(O)CC/C(=N/O)[C@H]1CO1


atom x y z
C1 0.310 -0.398 3.442
C2 0.138 -1.008 2.057
C3 1.402 -0.831 1.228
C4 -1.077 -0.385 1.364
C5 -1.400 -1.026 0.042
C6 -1.351 -0.401 -1.107
C7 -1.269 0.234 -2.250
C8 0.002 0.361 -3.046
C9 0.593 1.757 -2.896
O10 0.975 2.027 -1.560
H11 0.504 0.673 3.360
H12 1.151 -0.850 3.968
H13 -0.585 -0.533 4.050
H14 -0.056 -2.080 2.172
H15 2.259 -1.282 1.727
H16 1.304 -1.284 0.243
H17 1.619 0.230 1.082
H18 -0.895 0.683 1.216
H19 -1.945 -0.472 2.022
H20 -1.676 -2.076 0.053
H21 -2.148 0.748 -2.627
H22 -0.199 0.171 -4.103
H23 0.731 -0.371 -2.700
H24 1.497 1.851 -3.494
H25 -0.126 2.504 -3.249
H26 0.241 1.759 -0.998

Bonds of each atom but hydrogen, with their lengths:
C1: C2 1.523, H11 1.092, H12 1.090, H13 1.090
C2: C1 1.523, C3 1.522, C4 1.531, H14 1.095
C3: C2 1.522, H15 1.089, H16 1.089, H17 1.093
C4: C2 1.531, C5 1.504, H18 1.093, H19 1.093
C5: C4 1.504, C6 1.309, H20 1.086
C6: C5 1.309, C7 1.310
C7: C6 1.310, C8 1.505, H21 1.086
C8: C7 1.505, C9 1.523, H22 1.093, H23 1.089
C9: C8 1.523, O10 1.416, H24 1.088, H25 1.095
O10: C9 1.416, H26 0.963

Double bonds: C5=C6, C6=C7

SMILES: CC(C)CC=C=CCCO


atom x y z
C1 0.312 1.363 2.068
C2 0.609 0.351 0.968
C3 1.818 0.789 0.151
C4 -0.637 0.169 0.101
C5 -0.499 -0.858 -1.021
C6 -1.790 -0.961 -1.801
Cl7 -1.620 -2.061 -3.194
N8 -0.272 -2.179 -0.370
O9 0.831 -2.628 -0.557
H10 1.174 1.491 2.721
H11 -0.533 1.047 2.681
H12 0.072 2.337 1.638
H13 0.841 -0.606 1.441
H14 2.662 1.001 0.806
H15 2.135 0.023 -0.556
H16 1.594 1.700 -0.410
H17 -1.479 -0.123 0.735
H18 -0.898 1.128 -0.355
H19 0.342 -0.642 -1.680
H20 -2.076 0.012 -2.192
H21 -2.587 -1.353 -1.175

Bonds of each atom but hydrogen, with their lengths:
C1: C2 1.524, H10 1.089, H11 1.091, H12 1.091
C2: C1 1.524, C3 1.523, C4 1.529, H13 1.092
C3: C2 1.523, H14 1.089, H15 1.090, H16 1.093
C4: C2 1.529, C5 1.527, H17 1.094, H18 1.093
C5: C4 1.527, C6 1.512, N8 1.490, H19 1.090
C6: C5 1.512, Cl7 1.783, H20 1.087, H21 1.087
Cl7: C6 1.783
N8: C5 1.490, O9 1.205
O9: N8 1.205

Double bond: N8=O9

SMILES: CC(C)C[C@H](CCl)N=O


atom x y z
C1 -2.643 1.412 -1.419
C2 -1.397 0.600 -1.649
O3 -1.413 -0.455 -2.243
C4 -0.110 1.176 -1.097
C5 1.064 0.288 -1.366
O6 2.243 0.533 -0.562
C7 1.536 -0.666 -0.382
O8 0.800 -0.761 0.803
C9 1.436 -1.401 1.826
C10 0.563 -1.437 3.040
O11 2.540 -1.855 1.730
H12 -3.500 0.902 -1.845
H13 -2.534 2.397 -1.873
H14 -2.794 1.565 -0.350
H15 -0.225 1.337 -0.024
H16 0.052 2.160 -1.544
H17 1.277 0.081 -2.408
H18 2.063 -1.572 -0.636
H19 1.030 -2.051 3.802
H20 0.431 -0.423 3.414
H21 -0.418 -1.827 2.782

Bonds of each atom but hydrogen, with their lengths:
C1: C2 1.505, H12 1.084, H13 1.090, H14 1.090
C2: C1 1.505, O3 1.211, C4 1.514
O3: C2 1.211
C4: C2 1.514, C5 1.496, H15 1.091, H16 1.093
C5: C4 1.496, O6 1.448, C7 1.450, H17 1.084
O6: C5 1.448, C7 1.404
C7: C5 1.450, O6 1.404, O8 1.398, H18 1.078
O8: C7 1.398, C9 1.364
C9: O8 1.364, C10 1.496, O11 1.198
C10: C9 1.496, H19 1.084, H20 1.089, H21 1.087
O11: C9 1.198

Double bonds: C2=O3, C9=O11

SMILES: CC(=O)C[C@H]1O[C@H]1OC(C)=O


atom x y z
C1 1.479 -2.693 -0.183
O2 0.688 -1.731 -0.842
C3 1.354 -0.489 -0.934
C4 0.447 0.487 -1.656
C5 -0.895 0.618 -0.969
Cl6 -1.964 1.706 -1.913
C7 -0.783 1.230 0.413
O8 0.116 1.947 0.772
O9 -1.819 0.879 1.179
C10 -1.829 1.482 2.478
H11 2.407 -2.882 -0.729
H12 1.730 -2.367 0.831
H13 0.900 -3.610 -0.131
H14 2.292 -0.602 -1.489
H15 1.601 -0.119 0.066
H16 0.277 0.143 -2.676
H17 0.928 1.463 -1.695
H18 -1.408 -0.335 -0.905
H19 -2.729 1.121 2.959
H20 -1.847 2.565 2.387
H21 -0.946 1.186 3.038

Bonds of each atom but hydrogen, with their lengths:
C1: O2 1.409, H11 1.093, H12 1.094, H13 1.086
O2: C1 1.409, C3 1.412
C3: O2 1.412, C4 1.515, H14 1.096, H15 1.094
C4: C3 1.515, C5 1.513, H16 1.090, H17 1.089
C5: C4 1.513, Cl6 1.794, C7 1.516, H18 1.084
Cl6: C5 1.794
C7: C5 1.516, O8 1.205, O9 1.335
O8: C7 1.205
O9: C7 1.335, C10 1.432
C10: O9 1.432, H19 1.082, H20 1.087, H21 1.087

Double bond: C7=O8

SMILES: COCC[C@H](Cl)C(=O)OC


atom x y z
C1 -0.405 -2.235 -3.260
C2 -0.155 -1.113 -2.289
O3 0.803 -0.379 -2.380
C4 -1.175 -0.941 -1.182
C5 -0.890 0.254 -0.325
O6 -1.586 0.288 0.944
C7 -0.189 0.139 0.936
O8 0.535 1.255 1.354
C9 0.897 1.245 2.668
C10 1.619 2.506 3.020
O11 0.651 0.335 3.409
H12 -1.293 -2.010 -3.851
H13 -0.598 -3.165 -2.729
H14 0.450 -2.348 -3.920
H15 -1.190 -1.846 -0.570
H16 -2.171 -0.860 -1.626
H17 -0.839 1.214 -0.822
H18 0.190 -0.796 1.323
H19 0.908 3.331 3.008
H20 2.387 2.718 2.281
H21 2.051 2.410 4.009

Bonds of each atom but hydrogen, with their lengths:
C1: C2 1.505, H12 1.090, H13 1.088, H14 1.086
C2: C1 1.505, O3 1.210, C4 1.515
O3: C2 1.210
C4: C2 1.515, C5 1.498, H15 1.093, H16 1.093
C5: C4 1.498, O6 1.448, C7 1.447, H17 1.082
O6: C5 1.448, C7 1.405
C7: C5 1.447, O6 1.405, O8 1.394, H18 1.081
O8: C7 1.394, C9 1.363
C9: O8 1.363, C10 1.495, O11 1.199
C10: C9 1.495, H19 1.089, H20 1.087, H21 1.083
O11: C9 1.199

Double bonds: C2=O3, C9=O11

SMILES: CC(=O)C[C@H]1O[C@@H]1OC(C)=O